Electron affinities of radicals (calculated, isolated molecules, 298.15 K, ±0.5 kcal/mol)

| radical | anion | electron affinity (kcal/mol) |
| --- | --- | --- |
| CSCCc1cccc([NH])c1 | CSCCc1cccc([NH-])c1 | 41.5 |
| [O]C(=O)c1ccc(Cc2ccccc2)o1 | O=C([O-])c1ccc(Cc2ccccc2)o1 | 84.6 |
| [CH2]C(=O)ON1CCN(Cl)CC1 | [CH2-]C(=O)ON1CCN(Cl)CC1 | 46.9 |